**Computed bond lengths and angles of CCC(=N)OC[C@H]1CO1 (isolated molecules, atoms numbered as in the SMILES, hydrogens last)**

| bond | length (Å) |
| --- | --- |
| C1-C2 | 1.527 |
| C2-C3 | 1.501 |
| C3=N4 | 1.271 |
| C3-O5 | 1.348 |
| O5-C6 | 1.431 |
| C6-C7 | 1.495 |
| C7-C8 | 1.461 |
| C8-O9 | 1.428 |
| O9-C7 | 1.431 |

| angle | value (degrees) |
| --- | --- |
| C1-C2-C3 | 111.5 |
| C2-C3-N4 | 128.4 |
| C2-C3-O5 | 110.4 |
| N4-C3-O5 | 121.2 |
| C3-O5-C6 | 116.4 |
| O5-C6-C7 | 111.6 |
| C6-C7-C8 | 119.8 |
| C6-C7-O9 | 115.6 |
| C8-C7-O9 | 59.2 |
| C7-C8-O9 | 59.4 |
| C8-O9-C7 | 61.5 |